**Computed bond lengths and angles (isolated molecules, atoms numbered as in the SMILES, hydrogens last)**

OC/C=C/[C@@H](O)c1ccc(F)cc1

| bond | length (Å) |
| --- | --- |
| O1-C2 | 1.422 |
| C2-C3 | 1.495 |
| C3=C4 | 1.334 |
| C4-C5 | 1.501 |
| C5-O6 | 1.424 |
| C5-C7 | 1.509 |
| C7:C8 | 1.392 |
| C8:C9 | 1.392 |
| C9:C10 | 1.381 |
| C10-F11 | 1.344 |
| C10:C12 | 1.384 |
| C12:C13 | 1.389 |
| C13:C7 | 1.394 |
| O1-H14 | 0.959 |
| C2-H15 | 1.093 |
| C2-H16 | 1.089 |
| C3-H17 | 1.086 |
| C4-H18 | 1.086 |
| C5-H19 | 1.095 |
| O6-H20 | 0.959 |
| C8-H21 | 1.079 |
| C9-H22 | 1.080 |
| C12-H23 | 1.080 |
| C13-H24 | 1.082 |

| angle | value (degrees) |
| --- | --- |
| O1-C2-C3 | 111.8 |
| C2-C3-C4 | 123.6 |
| C3-C4-C5 | 123.9 |
| C4-C5-O6 | 110.3 |
| C4-C5-C7 | 111.0 |
| O6-C5-C7 | 108.1 |
| C5-C7-C8 | 121.3 |
| C5-C7-C13 | 119.3 |
| C8-C7-C13 | 119.3 |
| C7-C8-C9 | 120.5 |
| C8-C9-C10 | 118.7 |
| C9-C10-F11 | 118.9 |
| C9-C10-C12 | 122.3 |
| F11-C10-C12 | 118.8 |

[SiH3][C@@H]1CC[C@H]1S

| bond | length (Å) |
| --- | --- |
| Si1-C2 | 1.866 |
| C2-C3 | 1.557 |
| C3-C4 | 1.544 |
| C4-C5 | 1.540 |
| C5-S6 | 1.797 |
| C5-C2 | 1.554 |
| Si1-H7 | 1.476 |
| Si1-H8 | 1.479 |
| Si1-H9 | 1.478 |
| C2-H10 | 1.093 |
| C3-H11 | 1.090 |
| C3-H12 | 1.087 |
| C4-H13 | 1.090 |
| C4-H14 | 1.088 |
| C5-H15 | 1.092 |
| S6-H16 | 1.339 |

| angle | value (degrees) |
| --- | --- |
| Si1-C2-C3 | 119.4 |
| Si1-C2-C5 | 118.5 |
| C3-C2-C5 | 87.1 |
| C2-C3-C4 | 88.8 |
| C3-C4-C5 | 88.1 |
| C4-C5-S6 | 120.7 |
| C4-C5-C2 | 89.1 |
| S6-C5-C2 | 120.3 |